## Bonds broken and formed (computed, isolated molecules, 298.15 K, bond dissociation enthalpies in kcal/mol, ±0.5 kcal/mol)

COC(=O)CC=CS + chlorine (ClCl) -> hydrogen chloride (Cl) + O=C(CC=CS)OCCl: ΔH -27.2 kcal/mol
  broken: H-C in COC(=O)CC=CS 99.7, Cl-Cl in chlorine (ClCl) 57.8
  formed: H-Cl in hydrogen chloride (Cl) 103.0, C-Cl in O=C(CC=CS)OCCl 81.7